Conformers of CC(=O)c1c(CS)nc(C#N)nc1C(C)C, computed (isolated molecules, atoms numbered as in the SMILES, hydrogens last, ±0.004 eV)

| conformer | shape | relative energy (eV) |
| --- | --- | --- |
| 1 | C1-C2-C4-C5 -114°; C4-C5-C6-S7 73°; C5-C6-S7-H22 61°; N12-C13-C14-C15 -60° | 0.000 |
| 2 | C1-C2-C4-C5 109°; C4-C5-C6-S7 91°; C5-C6-S7-H22 -69°; N12-C13-C14-C15 -62° | 0.044 |
| 3 | C1-C2-C4-C5 116°; C4-C5-C6-S7 -67°; C5-C6-S7-H22 101°; N12-C13-C14-C15 -64° | 0.060 |